Computed bond strengths (isolated molecules, 298.15 K, some bonds left out, from a machine-learned potential, ±0.4 kcal/mol)

C#CCCSCF:

bond: radicals formed, bond dissociation enthalpy (kcal/mol)
- C-C: C#C[CH2] + [CH2]SCF, 72.7
- C-S: C#CC[CH2] + FC[S], 74.8
- C-S: C#CCC[S] + [CH2]F, 75.6
- C-H: C#C[CH]CSCF + hydrogen atom ([H]), 88.0
- C-H: C#CCCS[CH]F + hydrogen atom ([H]), 95.8
- C-H: C#CC[CH]SCF + hydrogen atom ([H]), 96.2
- C-F: C#CCCS[CH2] + fluorine atom ([F]), 104.7
- C-C: [C]#C + [CH2]CSCF, 124.0
- C-H: [C]#CCCSCF + hydrogen atom ([H]), 133.3

NC(O)C[N+](=O)[O-]:

- C-N: [CH2]C(N)O + O=[N+][O-], 62.7
- C-N: amino radical ([NH2]) + O=[N+]([O-])C[CH]O, 87.2
- C-C: N[CH]O + [CH2][N+](=O)[O-], 88.0
- C-O: N[CH]C[N+](=O)[O-] + hydroxyl radical ([OH]), 91.4
- C-H: N[C](O)C[N+](=O)[O-] + hydrogen atom ([H]), 92.8
- C-H: NC(O)[CH][N+](=O)[O-] + hydrogen atom ([H]), 98.9
- N-H: [NH]C(O)C[N+](=O)[O-] + hydrogen atom ([H]), 103.5
- O-H: NC([O])C[N+](=O)[O-] + hydrogen atom ([H]), 108.4

BrC1C=CNC=C1:

- C-Br: bromine atom ([Br]) + [CH]1C=CNC=C1, 49.0
- C-H: Br[C]1C=CNC=C1 + hydrogen atom ([H]), 79.5
- C-H: BrC1C=[C]NC=C1 + hydrogen atom ([H]), 113.5
- C-H: BrC1[C]=CNC=C1 + hydrogen atom ([H]), 115.2

CS(=O)(=O)CC(=O)Cl:

- C-S: C[S](=O)=O + [CH2]C(=O)Cl, 61.8
- C-S: methyl radical ([CH3]) + O=C(Cl)C[S](=O)=O, 73.5
- C-Cl: CS(=O)(=O)C[C]=O + chlorine atom ([Cl]), 82.8
- C-C: [CH2]S(C)(=O)=O + O=[C]Cl, 83.9
- C-H: CS(=O)(=O)[CH]C(=O)Cl + hydrogen atom ([H]), 98.1
- C-H: [CH2]S(=O)(=O)CC(=O)Cl + hydrogen atom ([H]), 104.9

CC(S)=CN:

- S-H: CC([S])=CN + hydrogen atom ([H]), 70.3
- N-H: CC(S)=C[NH] + hydrogen atom ([H]), 80.7
- C-H: [CH2]C(S)=CN + hydrogen atom ([H]), 86.4
- C-S: C[C]=CN + sulfanyl radical ([SH]), 88.4
- C-C: methyl radical ([CH3]) + NC=[C]S, 97.3
- C-N: [CH]=C(C)S + amino radical ([NH2]), 103.2
- C-H: CC(S)=[C]N + hydrogen atom ([H]), 106.6

CC(C)C=CCN(C)C:

- C-N: [CH2]C=CC(C)C + C[N]C, 65.4
- C-C: methyl radical ([CH3]) + C[CH]C=CCN(C)C, 75.3
- C-N: C[N]CC=CC(C)C + methyl radical ([CH3]), 79.5
- C-H: CC(C)C=C[CH]N(C)C + hydrogen atom ([H]), 80.3
- C-H: C[C](C)C=CCN(C)C + hydrogen atom ([H]), 83.2
- C-H: [CH2]N(C)CC=CC(C)C + hydrogen atom ([H]), 92.7
- C-C: [CH]=CC(C)C + [CH2]N(C)C, 93.0
- C-C: isopropyl radical (C[CH]C) + [CH]=CCN(C)C, 99.6
- C-H: [CH2]C(C)C=CCN(C)C + hydrogen atom ([H]), 102.0
- C-H: CC(C)[C]=CCN(C)C + hydrogen atom ([H]), 108.6
- C-H: CC(C)C=[C]CN(C)C + hydrogen atom ([H]), 109.3